Calculated isomers (gas phase, 298.15 K, machine-learned potential, ±0.03 eV):

C10H12BrN:

isomer: ΔH relative to the lowest isomer listed (eV)
- C/N=C(\Br)Cc1ccc(C)cc1: 0.000
- BrCNc1cccc(C2CC2)c1: 0.605

C15H24O2S:

- C#C[C@@H]1CCC[C@@H]2SCCC[C@@H](OC)[C@]2(O)CC1: 1.574
- CO[C@@H]1CSC[C@H](CCCc2ccoc2)C1(C)C: 0.238
- C1CC[C@@]2(OC[C@@]34CCC[C@@H]3O4)CSCC[C@@H]2C1: 0.000